Electron affinities of radicals (computed, gas phase, 298.15 K, ±2 kJ/mol)

| radical | anion | electron affinity (kJ/mol) |
| --- | --- | --- |
| COCNC(=O)[C](C)N | COCNC(=O)[C-](C)N | 96.9 |
| [N-]=[N+]=NC=C[NH] | [N-]=[N+]=NC=C[NH-] | 143.8 |
| CC(=O)[C]1CCN(C(C)C)CC1 | CC(=O)[C-]1CCN(C(C)C)CC1 | 149.5 |
| COCNC(=O)C(C)[NH] | COCNC(=O)C(C)[NH-] | 159.5 |
| CC(C)(C)C1CCC(=O)[C](Cc2ccccc2)C1 | CC(C)(C)C1CCC(=O)[C-](Cc2ccccc2)C1 | 173.8 |
| CC(C)(C)C1C[CH]C(=O)C(Cc2ccccc2)C1 | CC(C)(C)C1C[CH-]C(=O)C(Cc2ccccc2)C1 | 174.2 |
| N[C](C[N+](=O)[O-])C(=O)NCC1CC1 | N[C-](C[N+](=O)[O-])C(=O)NCC1CC1 | 177.5 |
| [O]N1CCC([N+](=O)[O-])CC1=O | O=C1CC([N+](=O)[O-])CCN1[O-] | 194.7 |
| [NH]C(C[N+](=O)[O-])C(=O)NCC1CC1 | [NH-]C(C[N+](=O)[O-])C(=O)NCC1CC1 | 202.0 |
| O=C1[CH]C([N+](=O)[O-])CCN1O | O=C1[CH-]C([N+](=O)[O-])CCN1O | 253.8 |
| COC[N]C(=O)C(C)N | COC[N-]C(=O)C(C)N | 292.1 |
| NC(C[N+](=O)[O-])C(=O)[N]CC1CC1 | NC(C[N+](=O)[O-])C(=O)[N-]CC1CC1 | 320.3 |
| COCCC(=O)OP([O])(=O)O | COCCC(=O)OP(=O)([O-])O | 453.9 |